**Conformers of O=C(Nc1ccnnc1)N1CCCCC1, calculated (gas phase, atoms numbered as in the SMILES, hydrogens last, ±0.4 kJ/mol)**

conformer  shape                                                   ΔE (kJ/mol)
1          O1-C2-N3-C4 3°; C2-N3-C4-C5 13°; O1-C2-N10-C11 18°      0.00
2          O1-C2-N3-C4 -2°; C2-N3-C4-C5 162°; O1-C2-N10-C11 4°     4.39
3          O1-C2-N3-C4 131°; C2-N3-C4-C5 8°; O1-C2-N10-C11 -1°     5.16
4          O1-C2-N3-C4 131°; C2-N3-C4-C5 -172°; O1-C2-N10-C11 -2°  7.63
5          O1-C2-N3-C4 133°; C2-N3-C4-C5 -174°; O1-C2-N10-C11 -1°  8.08